Tautomeric equilibria (calculated, isolated molecules, 298.15 K, ±1.7 kJ/mol)

tautomer A              tautomer B            ΔH (A to B) (kJ/mol)  ΔG (A to B) (kJ/mol)  B at equilibrium (%)
N=c1cn[nH]cn1           Nc1cnncn1             -34                   -34                   >99
N=c1cnnc[nH]1           Nc1cnncn1             -48                   -48                   >99
N=c1cn[nH]n1CCO         Nc1cnnn1CCO           -84                   -87                   >99
N=c1cn[nH]nc1           Nc1cnnnc1             -20                   -20                   >99
N=C1C=NN=NC1=CO         Nc1cnnnc1C=O          -77                   -80                   >99
N=C1C=NN=NC1C=O         Nc1cnnnc1C=O          -150                  -147                  >99
N=c1cn[nH]nc1C=O        Nc1cnnnc1C=O          -36                   -36                   >99
N=c1cn[nH]s1            Nc1cnns1              -55                   -56                   >99
N=C1C=NOC1[N+](=O)[O-]  Nc1cnoc1[N+](=O)[O-]  -53                   -51                   >99
N=C1C=NOC1=[N+]([O-])O  Nc1cnoc1[N+](=O)[O-]  -78                   -81                   >99